## Conformers (computed, isolated molecules, atoms numbered as in the SMILES, hydrogens last, ±0.4 kJ/mol)

### CC[C@@H]1C[C@@H]1B(O)O

conformer: shape | relative energy (kJ/mol)
- 1: C1-C2-C3-C4 149°; C4-C5-B6-O7 -22°; C5-B6-O7-H18 -180°; C5-B6-O8-H19 1° | 0.00
- 2: C1-C2-C3-C4 -84°; C4-C5-B6-O7 158°; C5-B6-O7-H18 1°; C5-B6-O8-H19 180° | 1.49
- 3: C1-C2-C3-C4 153°; C4-C5-B6-O7 -4°; C5-B6-O7-H18 5°; C5-B6-O8-H19 -179° | 4.25

### O=C(O)[C@@]12OCO[C@@H]1C[C@H](O)C[C@H]2CCO

- 1: O1-C2-O3-H17 -170°; O1-C2-C4-O5 -142°; C9-C10-O11-H24 -33°; C12-C13-C14-C15 -165°; C13-C14-C15-O16 -68°; C2 on C4 axial; O5 on C4 equatorial; O7 on C8 axial; O11 on C10 axial; C14 on C13 equatorial; hydrogen bond O3-H···O16 1.72 Å; hydrogen bond O11-H···O7 2.11 Å; hydrogen bond O16-H···O5 1.85 Å | 0.00
- 2: O1-C2-O3-H17 -180°; O1-C2-C4-O5 178°; C9-C10-O11-H24 -39°; C12-C13-C14-C15 -179°; C13-C14-C15-O16 53°; C2 on C4 axial; O5 on C4 equatorial; O7 on C8 axial; O11 on C10 axial; C14 on C13 equatorial; hydrogen bond O3-H···O5 1.94 Å; hydrogen bond O11-H···O7 2.10 Å; hydrogen bond O16-H···O5 2.14 Å | 8.94
- 3: O1-C2-O3-H17 -171°; O1-C2-C4-O5 -159°; C9-C10-O11-H24 173°; C12-C13-C14-C15 -171°; C13-C14-C15-O16 -87°; C2 on C4 axial; O5 on C4 equatorial; O7 on C8 axial; O11 on C10 axial; C14 on C13 equatorial; hydrogen bond O3-H···O5 2.16 Å; hydrogen bond O3-H···O16 1.90 Å | 24.61
- 4: O1-C2-O3-H17 0°; O1-C2-C4-O5 -173°; C9-C10-O11-H24 67°; C12-C13-C14-C15 -64°; C13-C14-C15-O16 -57° | 32.58
- 5: O1-C2-O3-H17 0°; O1-C2-C4-O5 -147°; C9-C10-O11-H24 57°; C12-C13-C14-C15 -50°; C13-C14-C15-O16 -56°; C2 on C4 equatorial; O5 on C4 axial; O7 on C8 equatorial; O11 on C10 equatorial; C14 on C13 axial | 36.01

### O=C(O)[C@@]12OCO[C@H]1C[C@@H](O)C[C@H]2CCO

- 1: O1-C2-O3-H17 1°; O1-C2-C4-O5 179°; C9-C10-O11-H24 67°; C12-C13-C14-C15 176°; C13-C14-C15-O16 52°; C2 on C4 axial; O5 on C4 equatorial; O7 on C8 equatorial; O11 on C10 equatorial; C14 on C13 equatorial; hydrogen bond O16-H···O5 2.10 Å | 0.00
- 2: O1-C2-O3-H17 -2°; O1-C2-C4-O5 170°; C9-C10-O11-H24 179°; C12-C13-C14-C15 -177°; C13-C14-C15-O16 -77°; C2 on C4 axial; O5 on C4 equatorial; O7 on C8 equatorial; O11 on C10 equatorial; C14 on C13 equatorial; hydrogen bond O16-H···O5 1.93 Å | 2.52
- 3: O1-C2-O3-H17 -180°; O1-C2-C4-O5 -169°; C9-C10-O11-H24 -57°; C12-C13-C14-C15 -62°; C13-C14-C15-O16 -56°; C2 on C4 axial; O5 on C4 equatorial; O7 on C8 equatorial; O11 on C10 equatorial; C14 on C13 equatorial; hydrogen bond O3-H···O5 1.87 Å | 7.92
- 4: O1-C2-O3-H17 -180°; O1-C2-C4-O5 -170°; C9-C10-O11-H24 63°; C12-C13-C14-C15 -65°; C13-C14-C15-O16 -172°; C2 on C4 axial; O5 on C4 equatorial; O7 on C8 equatorial; O11 on C10 equatorial; C14 on C13 equatorial; hydrogen bond O3-H···O5 1.87 Å | 8.46
- 5: O1-C2-O3-H17 -179°; O1-C2-C4-O5 -169°; C9-C10-O11-H24 63°; C12-C13-C14-C15 -64°; C13-C14-C15-O16 -172°; C2 on C4 axial; O5 on C4 equatorial; O7 on C8 equatorial; O11 on C10 equatorial; C14 on C13 equatorial; hydrogen bond O3-H···O5 1.88 Å | 8.47

### OC[C@@H]1CCC[C@@H]1O

- 1: H9-O1-C2-C3 54°; O1-C2-C3-C4 51°; C6-C7-O8-H20 62°; hydrogen bond O1-H···O8 1.96 Å | 0.00
- 2: H9-O1-C2-C3 174°; O1-C2-C3-C4 171°; C6-C7-O8-H20 -179°; hydrogen bond O8-H···O1 2.15 Å | 0.56
- 3: H9-O1-C2-C3 175°; O1-C2-C3-C4 61°; C6-C7-O8-H20 -147°; hydrogen bond O8-H···O1 1.92 Å | 3.18
- 4: H9-O1-C2-C3 55°; O1-C2-C3-C4 55°; C6-C7-O8-H20 -36°; hydrogen bond O1-H···O8 2.02 Å | 4.38
- 5: H9-O1-C2-C3 -171°; O1-C2-C3-C4 -174°; C6-C7-O8-H20 63° | 7.18